# Electron affinities of radicals, calculated (gas phase, 298.15 K, ±2 kJ/mol)

radical: anion; electron affinity (kJ/mol)
NS(=O)(=O)[C]1CCCCO1: NS(=O)(=O)[C-]1CCCCO1; 147
NS(=O)(=O)[C]1CCCCC2OCCC12: NS(=O)(=O)[C-]1CCCCC2OCCC12; 184
[NH]S(=O)(=O)C1CCCCO1: [NH-]S(=O)(=O)C1CCCCO1; 323
[NH]S(=O)(=O)C1CCCCC2OCCC21: [NH-]S(=O)(=O)C1CCCCC2OCCC21; 330